Computed proton affinities (isolated molecules, 298.15 K, machine-learned potential, ±1.9 kJ/mol)

C=CCN=CCC:

ion formed: atom, proton affinity (kJ/mol)
C=CC[NH+]=CCC: N, 947

CC(NN)c1cscn1:

CC(NN)c1csc[nH+]1: N, 959
CC(N[NH3+])c1cscn1: N, 946
CC([NH2+]N)c1cscn1: N, 946